Geometry, computed (isolated molecules, Å, at the energy minimum)

19
C6HF7N2O3
O 2.53 0.23 -0.11
F 1.67 2.04 0.84
C -0.58 0.07 -0.54
C 2.77 1.32 0.67
N -1.83 -0.21 -0.58
C 1.65 -0.68 0.42
C 1.95 -1.80 1.23
F 3.67 2.05 0.06
O -2.48 0.75 -1.37
F -4.06 -0.72 -1.93
F -4.36 0.50 -0.20
N 0.90 -2.51 1.50
F 3.22 0.97 1.87
C 0.31 -0.78 0.21
C -3.82 0.46 -1.40
F -4.37 1.39 -2.15
O -0.15 -1.87 0.85
H -0.16 0.92 -1.06
F 3.13 -2.13 1.69

Structure: Fc1noc(/C=N/OC(F)(F)F)c1OC(F)(F)F

19
C6HF7N2O3
F 1.25 1.41 -3.41
C 1.03 -1.54 1.06
H -0.75 2.84 0.37
F 1.62 -0.35 1.21
F 1.87 -2.37 0.50
O -0.07 -1.46 0.25
C -1.21 0.73 0.54
C -0.49 1.87 -0.02
N 0.39 1.88 -0.94
F 2.74 1.10 -1.91
O 0.62 0.59 -1.43
C -2.20 -1.01 1.41
C -1.05 -0.61 0.68
F 1.77 -0.59 -2.81
F 0.71 -1.97 2.28
F -2.48 -2.23 1.78
N -2.99 -0.02 1.69
C 1.60 0.65 -2.39
O -2.37 1.09 1.15

Structure: Fc1noc(/C=N\OC(F)(F)F)c1OC(F)(F)F